## Enthalpies of isomers, computed (isolated molecules, 298.15 K)

### C9H20N2 (±0.2 kcal/mol)

isomer: ΔH relative to the lowest isomer listed (kcal/mol)
CN(C)[C@@H]1CCC[C@H](CN)C1: 0.0
CN(C)[C@@H]1CCC[C@@H](CN)C1: 0.2

### C13H10FNO (±0.3 kcal/mol)

C=C/C=C(\CC#N)C(=O)c1ccc(F)cc1: 0.0
C=C/C=C(/CC#N)C(=O)c1ccc(F)cc1: 0.7

### C14H12O (±0.2 kcal/mol)

c1ccc([C@@H]2O[C@H]2c2ccccc2)cc1: 0.0
c1ccc([C@H]2O[C@H]2c2ccccc2)cc1: 1.7

### C12H11FO (±0.2 kcal/mol)

C=C/C=C(\CF)C(=O)c1ccccc1: 0.0
C=C/C=C(/CF)C(=O)c1ccccc1: 0.3

### C12H8ClN3O3S (±0.9 kcal/mol)

Cc1scc2c(O)nc(NC(=O)c3cocn3)c(Cl)c12: 0.0
NC(=O)c1cc(S)c(Cl)c2oc(Cc3cnno3)cc12: 35.1

### C8H13N5O3S2 (±0.3 kcal/mol)

CN[C@@H]1NCc2nc(S(N)(=O)=O)sc2[C@@H]1/C=N/O: 0.0
CN[C@@H]1NCc2nc(S(N)(=O)=O)sc2[C@@H]1/C=N\O: 0.0
CN[C@@H]1NCc2nc(S(N)(=O)=O)sc2[C@H]1/C=N\O: 0.1
CN[C@@H]1NCc2nc(S(N)(=O)=O)sc2[C@H]1/C=N/O: 0.9

### C13H11ClO (±0.2 kcal/mol)

Clc1ccc(C/C=C/c2ccco2)cc1: 0.0
Clc1ccc(C/C=C\c2ccco2)cc1: 1.7

### C5H8OS (±0.17 kcal/mol)

CC1=C[C@@H]1[S@@](C)=O: 0.0
CC1=C[C@@H]1[S@](C)=O: 1.4